**Electron affinities of radicals, computed (isolated molecules, 298.15 K, from a machine-learned potential, ±2 kJ/mol)**

radical	anion	electron affinity (kJ/mol)
O=[N+]([O-])C1CCN([S])C1	O=[N+]([O-])C1CCN([S-])C1	172
Cc1ccc(C=CC([O])C(F)F)cc1	Cc1ccc(C=CC([O-])C(F)F)cc1	269